Enthalpies of isomers (calculated, isolated molecules, 298.15 K)

**C6H15FSi (±0.4 kcal/mol)**

| isomer | ΔH relative to the lowest isomer listed (kcal/mol) |
| --- | --- |
| CC(C)(C)[C@@H](F)C[SiH3] | 22.8 |
| CC(C)(C)C[C@@H](F)[SiH3] | 31.2 |
| C[Si](C)(C)CCCF | 0.0 |
| CC(C)(C)C[SiH2]CF | 26.3 |

**C17H26N2O2S (±0.9 kcal/mol)**

| isomer | ΔH relative to the lowest isomer listed (kcal/mol) |
| --- | --- |
| C=CC#C[C@@H]1C[C@@H](NC(=O)[C@]2(C)CCCS[C@H](C)OC2)CN1 | 60.4 |
| CN(C)[C@@]12CNCCC[C@@H]1C[C@@H](S(=O)(=O)c1ccccc1)C2 | 30.7 |
| CN[C@@H]1C[C@@H](NC(C)=O)C[C@@H](CCO)[C@@H]1Sc1ccccc1 | 0.0 |

**C6H10O3 (±0.19 kcal/mol)**

| isomer | ΔH relative to the lowest isomer listed (kcal/mol) |
| --- | --- |
| CC/C=C/[C@@H](O)C(=O)O | 0.0 |
| CC/C=C\[C@@H](O)C(=O)O | 1.1 |